Bonds broken and formed (computed, gas phase, 298.15 K, bond dissociation enthalpies in kJ/mol, machine-learned potential, ±2 kJ/mol):

C#CCC(N)(O)CC + bromine, BrBr → bromoethane, CCBr + C#CCC(N)(O)Br: ΔH -30 kJ/mol
  broken: C-C in C#CCC(N)(O)CC 361, Br-Br in bromine, BrBr 192
  formed: C-Br in bromoethane, CCBr 296, C-Br in C#CCC(N)(O)Br 287

C#CCC(N)(O)CS(C)(=O)=O + ammonia, N → hydroxylamine, NO + C#CCC(N)CS(C)(=O)=O: ΔH 202 kJ/mol
  broken: O-C in C#CCC(N)(O)CS(C)(=O)=O 402, N-H in ammonia, N 449
  formed: O-N in hydroxylamine, NO 266, C-H in C#CCC(N)CS(C)(=O)=O 383